## Bond dissociation enthalpies, calculated (gas phase, 298.15 K, ±0.6 kcal/mol)

### C(#Cc1nccs1)C=Nc1ccccc1OCc1cccnc1

| bond | radicals formed | bond dissociation enthalpy (kcal/mol) |
| --- | --- | --- |
| C-O | [O]c1ccccc1N=CC#Cc1nccs1 + [CH2]c1cccnc1 | 51.6 |
| C-H | C(#Cc1nccs1)C=Nc1ccccc1O[CH]c1cccnc1 + [H] (hydrogen atom) | 84.4 |
| C-H | [C](C#Cc1nccs1)=Nc1ccccc1OCc1cccnc1 + [H] (hydrogen atom) | 91.4 |
| C-N | [N]=CC#Cc1nccs1 + [c]1ccccc1OCc1cccnc1 | 93.9 |
| C-C | [CH2]Oc1ccccc1N=CC#Cc1nccs1 + [c]1cccnc1 | 102.1 |
| C-O | C(#Cc1nccs1)C=Nc1[c]cccc1 + [O]Cc1cccnc1 | 102.2 |
| C-H | C(#Cc1nccs1)C=Nc1ccccc1OCc1cc[c]nc1 + [H] (hydrogen atom) | 107.2 |
| C-H | C(#Cc1nccs1)C=Nc1ccccc1OCc1[c]nccc1 + [H] (hydrogen atom) | 107.9 |
| C-H | C(#Cc1nccs1)C=Nc1ccccc1OCc1[c]ccnc1 + [H] (hydrogen atom) | 112.0 |
| C-H | C(#Cc1nccs1)C=Nc1ccc[c]c1OCc1cccnc1 + [H] (hydrogen atom) | 112.6 |
| C-H | C(#Cc1nccs1)C=Nc1cc[c]cc1OCc1cccnc1 + [H] (hydrogen atom) | 113.0 |
| C-H | C(#Cc1nccs1)C=Nc1ccccc1OCc1c[c]cnc1 + [H] (hydrogen atom) | 113.0 |
| C-H | C(#Cc1nccs1)C=Nc1c[c]ccc1OCc1cccnc1 + [H] (hydrogen atom) | 113.6 |
| C-H | C(#Cc1nccs1)C=Nc1[c]cccc1OCc1cccnc1 + [H] (hydrogen atom) | 114.3 |
| C-H | C(#Cc1n[c]cs1)C=Nc1ccccc1OCc1cccnc1 + [H] (hydrogen atom) | 114.5 |
| C-H | C(#Cc1nc[c]s1)C=Nc1ccccc1OCc1cccnc1 + [H] (hydrogen atom) | 118.3 |
| C-C | [C]#Cc1nccs1 + [CH]=Nc1ccccc1OCc1cccnc1 | 125.4 |
| C-C | [C]#CC=Nc1ccccc1OCc1cccnc1 + [c]1nccs1 | 139.8 |

### ClCCCc1ccccc1

| bond | radicals formed | bond dissociation enthalpy (kcal/mol) |
| --- | --- | --- |
| C-C | [CH2]CCl + [CH2]c1ccccc1 (benzyl radical) | 78.2 |
| C-Cl | [Cl] (chlorine atom) + [CH2]CCc1ccccc1 | 86.0 |
| C-H | ClCC[CH]c1ccccc1 + [H] (hydrogen atom) | 89.6 |
| C-C | [CH2]Cl + [CH2]Cc1ccccc1 | 90.1 |
| C-H | Cl[CH]CCc1ccccc1 + [H] (hydrogen atom) | 98.0 |
| C-H | ClC[CH]Cc1ccccc1 + [H] (hydrogen atom) | 98.6 |
| C-C | [CH2]CCCl + [c]1ccccc1 (phenyl radical) | 103.9 |
| C-H | ClCCCc1c[c]ccc1 + [H] (hydrogen atom) | 112.6 |
| C-H | ClCCCc1cc[c]cc1 + [H] (hydrogen atom) | 112.9 |
| C-H | ClCCCc1[c]cccc1 + [H] (hydrogen atom) | 113.1 |

### CC(=O)Nc1cccc(C(=O)CO)c1

| bond | radicals formed | bond dissociation enthalpy (kcal/mol) |
| --- | --- | --- |
| C-H | CC(=O)Nc1cccc(C(=O)[CH]O)c1 + [H] (hydrogen atom) | 80.4 |
| C-C | CC(=O)Nc1cccc([C]=O)c1 + [CH2]O | 83.4 |
| C-N | C[C]=O (acetyl radical) + [NH]c1cccc(C(=O)CO)c1 | 84.1 |
| C-C | [CH3] (methyl radical) + O=[C]Nc1cccc(C(=O)CO)c1 | 88.5 |
| C-O | [CH2]C(=O)c1cccc(NC(C)=O)c1 + [OH] (hydroxyl radical) | 90.3 |
| N-H | CC(=O)[N]c1cccc(C(=O)CO)c1 + [H] (hydrogen atom) | 97.8 |
| C-H | [CH2]C(=O)Nc1cccc(C(=O)CO)c1 + [H] (hydrogen atom) | 98.0 |
| C-C | CC(=O)Nc1c[c]ccc1 + O=[C]CO | 101.4 |
| O-H | CC(=O)Nc1cccc(C(=O)C[O])c1 + [H] (hydrogen atom) | 109.6 |
| C-N | CC([NH])=O + O=C(CO)c1c[c]ccc1 | 110.4 |
| C-H | CC(=O)Nc1[c]c(C(=O)CO)ccc1 + [H] (hydrogen atom) | 112.3 |
| C-H | CC(=O)Nc1cc[c]c(C(=O)CO)c1 + [H] (hydrogen atom) | 112.9 |
| C-H | CC(=O)Nc1c[c]cc(C(=O)CO)c1 + [H] (hydrogen atom) | 113.1 |
| C-H | CC(=O)Nc1[c]ccc(C(=O)CO)c1 + [H] (hydrogen atom) | 113.3 |